Interaction energies, computed (gas phase, molecules kept rigid in the shapes that they have in contact, zero with the same shapes far apart, machine-learned potential, ±0.1 kcal/mol)

**OB(O)C1CC1 and CC(C)=O, H···O**

| distance (Å) | interaction energy (kcal/mol) |
| --- | --- |
| 1.57 | -5.8 |
| 1.77 | -9.3 |
| 1.97 | -10.1 |
| 2.17 | -9.6 |
| 2.37 | -8.7 |
| 2.67 | -7.1 |
| 2.97 | -5.6 |
| 3.47 | -3.8 |
| 3.97 | -2.5 |
| 4.97 | -1.2 |
| 5.97 | -0.6 |
| 7.97 | -0.2 |

**FC(F)F and c1ccc2ccccc2c1, C···C**

| distance (Å) | interaction energy (kcal/mol) |
| --- | --- |
| 3.10 | -2.3 |
| 3.30 | -3.8 |
| 3.50 | -4.2 |
| 3.70 | -4.0 |
| 3.90 | -3.6 |
| 4.20 | -2.8 |
| 4.50 | -2.2 |
| 5.00 | -1.4 |
| 5.50 | -0.9 |
| 6.50 | -0.5 |
| 7.50 | -0.3 |
| 9.50 | -0.1 |

**O=C=NCCl and CC#N, C···N**

| distance (Å) | interaction energy (kcal/mol) |
| --- | --- |
| 2.71 | -4.2 |
| 2.91 | -6.1 |
| 3.11 | -6.5 |
| 3.31 | -6.2 |
| 3.51 | -5.7 |
| 3.81 | -4.6 |
| 4.11 | -3.7 |
| 4.61 | -2.5 |
| 5.11 | -1.7 |
| 6.11 | -0.9 |
| 7.11 | -0.5 |
| 9.11 | -0.2 |